Vibrations (calculated, isolated molecules, harmonic)

C=CC(C=C)O/C=C/C1CC1, C10H14O

Frequencies (harmonic, cm-1): 49, 51, 81, 106, 111, 144, 199, 232, 255, 314, 348, 406, 440, 493, 564, 632, 658, 704, 785, 817, 830, 854, 901, 924, 942, 950, 966, 983, 1011, 1015, 1028, 1040, 1051, 1081, 1118, 1134, 1144, 1167, 1204, 1225, 1236, 1299, 1311, 1323, 1324, 1361, 1368, 1411, 1447, 1457, 1471, 1514, 1688, 1693, 1708, 3004, 3140, 3141, 3145, 3154, 3159, 3167, 3173, 3193, 3201, 3232, 3236, 3245, 3258
Zero-point energy: 562.4 kJ/mol
Entropy at 298.15 K (vibrations below 60 cm^-1 counted as 60): 454.6 J/(mol K)
Rotational constants (GHz): 2.009, 0.544, 0.461

NC(=O)c1cc(O)cc(Br)n1, C6H5BrN2O2

Frequencies (harmonic, cm-1): 61, 128, 135, 172, 224, 237, 294, 318, 369, 416, 422, 509, 525, 569, 610, 626, 651, 721, 798, 841, 881, 901, 972, 1008, 1103, 1112, 1169, 1204, 1314, 1319, 1395, 1471, 1479, 1602, 1628, 1646, 1768, 3205, 3234, 3597, 3745, 3831
Zero-point energy: 288.4 kJ/mol
Entropy at 298.15 K (vibrations below 60 cm^-1 counted as 60): 419.7 J/(mol K)
Rotational constants (GHz): 1.103, 0.510, 0.349

CN(C(=O)[C@@H]1CCNC1)[C@H]1NC[C@@H](S)[C@@H](C(N)=O)[C@@H]1O, C12H22N4O3S

Frequencies (harmonic, cm-1): 30, 31, 43, 52, 61, 83, 107, 141, 153, 167, 173, 191, 247, 258, 270, 296, 301, 318, 332, 354, 360, 374, 382, 393, 425, 478, 510, 536, 550, 573, 583, 614, 639, 665, 676, 688, 732, 744, 756, 804, 833, 851, 866, 872, 903, 928, 943, 950, 966, 978, 1017, 1024, 1045, 1067, 1079, 1084, 1103, 1119, 1126, 1143, 1146, 1151, 1162, 1176, 1188, 1225, 1232, 1243, 1258, 1274, 1280, 1301, 1305, 1315, 1324, 1335, 1342, 1352, 1374, 1378, 1382, 1391, 1405, 1414, 1455, 1471, 1472, 1485, 1487, 1490, 1500, 1504, 1514, 1518, 1544, 1623, 1669, 1736, 2707, 2992, 3037, 3039, 3041, 3042, 3049, 3058, 3061, 3079, 3104, 3106, 3108, 3114, 3123, 3141, 3180, 3494, 3503, 3540, 3579, 3710
Zero-point energy: 940.3 kJ/mol
Entropy at 298.15 K (vibrations below 60 cm^-1 counted as 60): 607.0 J/(mol K)
Rotational constants (GHz): 0.712, 0.158, 0.140